**Bond lengths and angles (computed, gas phase, atoms numbered as in the SMILES, hydrogens last)**

COC(=O)[C@H]1CC[C@@H](NS(=O)(=O)[C@@H]2CSc3c(C)coc3C2)CC1:

bond: length (Å)
- C1-O2: 1.432
- O2-C3: 1.343
- C3=O4: 1.206
- C3-C5: 1.515
- C5-C6: 1.533
- C6-C7: 1.525
- C7-C8: 1.525
- C8-N9: 1.468
- N9-S10: 1.633
- S10=O11: 1.430
- S10=O12: 1.431
- S10-C13: 1.787
- C13-C14: 1.527
- C14-S15: 1.810
- S15-C16: 1.746
- C16:C17: 1.439
- C17-C18: 1.490
- C17:C19: 1.355
- C19:O20: 1.365
- O20:C21: 1.361
- C21-C22: 1.484
- C8-C23: 1.523
- C23-C24: 1.527
- C24-C5: 1.527
- C22-C13: 1.529
- C21:C16: 1.356
- C1-H25: 1.087
- C1-H26: 1.084
- C1-H27: 1.087
- C5-H28: 1.093
- C6-H29: 1.093
- C6-H30: 1.088
- C7-H31: 1.089
- C7-H32: 1.096
- C8-H33: 1.092
- N9-H34: 1.011
- C13-H35: 1.093
- C14-H36: 1.091
- C14-H37: 1.088
- C18-H38: 1.090
- C18-H39: 1.088
- C18-H40: 1.090
- C19-H41: 1.075
- C22-H42: 1.094
- C22-H43: 1.089
- C23-H44: 1.092
- C23-H45: 1.091
- C24-H46: 1.089
- C24-H47: 1.093

angle: value (degrees)
- C1-O2-C3: 114.5
- O2-C3-O4: 122.9
- O2-C3-C5: 111.2
- O4-C3-C5: 125.8
- C3-C5-C6: 111.3
- C3-C5-C24: 111.3
- C6-C5-C24: 110.7
- C5-C6-C7: 111.3
- C6-C7-C8: 110.6
- C7-C8-N9: 112.4
- C7-C8-C23: 111.1
- N9-C8-C23: 108.7
- C8-N9-S10: 121.4
- N9-S10-O11: 106.9

COC(=O)[C@H]1CC[C@H](NS(=O)(=O)[C@@H]2CSc3c(C)coc3C2)CC1:

bond: length (Å)
- C1-O2: 1.432
- O2-C3: 1.344
- C3=O4: 1.205
- C3-C5: 1.508
- C5-C6: 1.523
- C6-C7: 1.524
- C7-C8: 1.522
- C8-N9: 1.472
- N9-S10: 1.639
- S10=O11: 1.431
- S10=O12: 1.431
- S10-C13: 1.787
- C13-C14: 1.530
- C14-S15: 1.810
- S15-C16: 1.746
- C16:C17: 1.440
- C17-C18: 1.490
- C17:C19: 1.355
- C19:O20: 1.366
- O20:C21: 1.361
- C21-C22: 1.484
- C8-C23: 1.522
- C23-C24: 1.524
- C24-C5: 1.534
- C22-C13: 1.528
- C21:C16: 1.356
- C1-H25: 1.087
- C1-H26: 1.087
- C1-H27: 1.084
- C5-H28: 1.093
- C6-H29: 1.091
- C6-H30: 1.090
- C7-H31: 1.094
- C7-H32: 1.092
- C8-H33: 1.094
- N9-H34: 1.011
- C13-H35: 1.091
- C14-H36: 1.088
- C14-H37: 1.090
- C18-H38: 1.090
- C18-H39: 1.090
- C18-H40: 1.088
- C19-H41: 1.075
- C22-H42: 1.092
- C22-H43: 1.090
- C23-H44: 1.094
- C23-H45: 1.090
- C24-H46: 1.089
- C24-H47: 1.094

angle: value (degrees)
- C1-O2-C3: 114.4
- O2-C3-O4: 123.3
- O2-C3-C5: 111.2
- O4-C3-C5: 125.4
- C3-C5-C6: 111.1
- C3-C5-C24: 109.4
- C6-C5-C24: 110.5
- C5-C6-C7: 110.9
- C6-C7-C8: 111.0
- C7-C8-N9: 107.7
- C7-C8-C23: 110.5
- N9-C8-C23: 111.2
- C8-N9-S10: 120.4
- N9-S10-O11: 106.7

COC(=O)[C@H]1CC[C@@](O)(S(C)(=O)=O)CC1:

bond: length (Å)
- C1-O2: 1.432
- O2-C3: 1.346
- C3=O4: 1.204
- C3-C5: 1.510
- C5-C6: 1.532
- C6-C7: 1.525
- C7-C8: 1.520
- C8-O9: 1.411
- C8-S10: 1.826
- S10-C11: 1.768
- S10=O12: 1.441
- S10=O13: 1.436
- C8-C14: 1.530
- C14-C15: 1.526
- C15-C5: 1.522
- C1-H16: 1.084
- C1-H17: 1.087
- C1-H18: 1.087
- C5-H19: 1.096
- C6-H20: 1.091
- C6-H21: 1.088
- C7-H22: 1.090
- C7-H23: 1.093
- O9-H24: 0.965
- C11-H25: 1.088
- C11-H26: 1.085
- C11-H27: 1.086
- C14-H28: 1.093
- C14-H29: 1.091
- C15-H30: 1.088
- C15-H31: 1.089

angle: value (degrees)
- C1-O2-C3: 114.4
- O2-C3-O4: 123.2
- O2-C3-C5: 111.2
- O4-C3-C5: 125.6
- C3-C5-C6: 111.3
- C3-C5-C15: 110.9
- C6-C5-C15: 110.7
- C5-C6-C7: 110.3
- C6-C7-C8: 113.9
- C7-C8-O9: 107.1
- C7-C8-S10: 113.3
- C7-C8-C14: 111.7
- O9-C8-S10: 104.6
- O9-C8-C14: 111.4

COC(=O)[C@H]1CC[C@](O)(S(C)(=O)=O)CC1:

bond: length (Å)
- C1-O2: 1.432
- O2-C3: 1.344
- C3=O4: 1.205
- C3-C5: 1.509
- C5-C6: 1.533
- C6-C7: 1.524
- C7-C8: 1.528
- C8-O9: 1.409
- C8-S10: 1.819
- S10-C11: 1.766
- S10=O12: 1.441
- S10=O13: 1.435
- C8-C14: 1.520
- C14-C15: 1.526
- C15-C5: 1.522
- C1-H16: 1.087
- C1-H17: 1.087
- C1-H18: 1.084
- C5-H19: 1.095
- C6-H20: 1.089
- C6-H21: 1.092
- C7-H22: 1.091
- C7-H23: 1.092
- O9-H24: 0.965
- C11-H25: 1.085
- C11-H26: 1.087
- C11-H27: 1.086
- C14-H28: 1.090
- C14-H29: 1.092
- C15-H30: 1.089
- C15-H31: 1.090

angle: value (degrees)
- C1-O2-C3: 114.4
- O2-C3-O4: 123.3
- O2-C3-C5: 111.2
- O4-C3-C5: 125.6
- C3-C5-C6: 110.3
- C3-C5-C15: 111.0
- C6-C5-C15: 110.4
- C5-C6-C7: 110.5
- C6-C7-C8: 110.6
- C7-C8-O9: 112.5
- C7-C8-S10: 106.3
- C7-C8-C14: 111.6
- O9-C8-S10: 106.7
- O9-C8-C14: 108.2